## Bond strengths (computed, gas phase, 298.15 K, machine-learned potential, ±0.02 eV)

### O=C(Cc1ccccc1)C[N+](=O)[O-]

{"bond": "C-N", "radicals_formed": "[CH2]C(=O)Cc1ccccc1 + O=[N+][O-]", "bond_dissociation_enthalpy_ev": 2.254}
{"bond": "C-C", "radicals_formed": "O=[C]C[N+](=O)[O-] + [CH2]c1ccccc1", "bond_dissociation_enthalpy_ev": 3.208}
{"bond": "C-C", "radicals_formed": "O=[C]Cc1ccccc1 + [CH2][N+](=O)[O-]", "bond_dissociation_enthalpy_ev": 3.516}
{"bond": "C-H", "radicals_formed": "O=C([CH]c1ccccc1)C[N+](=O)[O-] + [H]", "bond_dissociation_enthalpy_ev": 3.616}
{"bond": "C-H", "radicals_formed": "O=C([CH][N+](=O)[O-])Cc1ccccc1 + [H]", "bond_dissociation_enthalpy_ev": 4.146}
{"bond": "C-C", "radicals_formed": "[CH2]C(=O)C[N+](=O)[O-] + [c]1ccccc1", "bond_dissociation_enthalpy_ev": 4.196}
{"bond": "C-H", "radicals_formed": "O=C(Cc1[c]cccc1)C[N+](=O)[O-] + [H]", "bond_dissociation_enthalpy_ev": 4.890}
{"bond": "C-H", "radicals_formed": "O=C(Cc1c[c]ccc1)C[N+](=O)[O-] + [H]", "bond_dissociation_enthalpy_ev": 4.893}
{"bond": "C-H", "radicals_formed": "O=C(Cc1cc[c]cc1)C[N+](=O)[O-] + [H]", "bond_dissociation_enthalpy_ev": 4.905}

### CN(CCN)C(=O)CC(=O)O

{"bond": "C-C", "radicals_formed": "[CH2]N(C)C(=O)CC(=O)O + [CH2]N", "bond_dissociation_enthalpy_ev": 3.320}
{"bond": "C-C", "radicals_formed": "CN([C]=O)CCN + [CH2]C(=O)O", "bond_dissociation_enthalpy_ev": 3.591}
{"bond": "C-N", "radicals_formed": "[CH2]CN(C)C(=O)CC(=O)O + [NH2]", "bond_dissociation_enthalpy_ev": 3.799}
{"bond": "C-H", "radicals_formed": "CN(C[CH]N)C(=O)CC(=O)O + [H]", "bond_dissociation_enthalpy_ev": 3.926}
{"bond": "C-C", "radicals_formed": "[CH2]C(=O)N(C)CCN + O=[C]O", "bond_dissociation_enthalpy_ev": 3.945}
{"bond": "C-N", "radicals_formed": "[CH3] + NCC[N]C(=O)CC(=O)O", "bond_dissociation_enthalpy_ev": 3.965}
{"bond": "C-N", "radicals_formed": "C[N]C(=O)CC(=O)O + [CH2]CN", "bond_dissociation_enthalpy_ev": 4.029}
{"bond": "C-H", "radicals_formed": "CN(CCN)C(=O)[CH]C(=O)O + [H]", "bond_dissociation_enthalpy_ev": 4.041}
{"bond": "C-H", "radicals_formed": "[CH2]N(CCN)C(=O)CC(=O)O + [H]", "bond_dissociation_enthalpy_ev": 4.073}
{"bond": "C-N", "radicals_formed": "C[N]CCN + O=[C]CC(=O)O", "bond_dissociation_enthalpy_ev": 4.091}
{"bond": "C-H", "radicals_formed": "CN([CH]CN)C(=O)CC(=O)O + [H]", "bond_dissociation_enthalpy_ev": 4.193}
{"bond": "N-H", "radicals_formed": "CN(CC[NH])C(=O)CC(=O)O + [H]", "bond_dissociation_enthalpy_ev": 4.319}
{"bond": "O-H", "radicals_formed": "CN(CCN)C(=O)CC([O])=O + [H]", "bond_dissociation_enthalpy_ev": 4.857}
{"bond": "C-O", "radicals_formed": "CN(CCN)C(=O)C[C]=O + [OH]", "bond_dissociation_enthalpy_ev": 4.874}

### SCC=CC1CC1

{"bond": "C-S", "radicals_formed": "[SH] + [CH2]C=CC1CC1", "bond_dissociation_enthalpy_ev": 2.539}
{"bond": "C-H", "radicals_formed": "S[CH]C=CC1CC1 + [H]", "bond_dissociation_enthalpy_ev": 3.520}
{"bond": "S-H", "radicals_formed": "[S]CC=CC1CC1 + [H]", "bond_dissociation_enthalpy_ev": 3.750}
{"bond": "C-H", "radicals_formed": "SCC=C[C]1CC1 + [H]", "bond_dissociation_enthalpy_ev": 4.094}
{"bond": "C-C", "radicals_formed": "[CH2]S + [CH]=CC1CC1", "bond_dissociation_enthalpy_ev": 4.101}
{"bond": "C-H", "radicals_formed": "SCC=[C]C1CC1 + [H]", "bond_dissociation_enthalpy_ev": 4.638}
{"bond": "C-H", "radicals_formed": "SCC=CC1[CH]C1 + [H]", "bond_dissociation_enthalpy_ev": 4.713}
{"bond": "C-H", "radicals_formed": "SC[C]=CC1CC1 + [H]", "bond_dissociation_enthalpy_ev": 4.754}
{"bond": "C-C", "radicals_formed": "[CH]=CCS + [CH]1CC1", "bond_dissociation_enthalpy_ev": 4.792}

### O=C1CCC(Br)CC1Br

{"bond": "C-Br", "radicals_formed": "O=C1[CH]CC(Br)CC1 + [Br]", "bond_dissociation_enthalpy_ev": 2.660}
{"bond": "C-Br", "radicals_formed": "O=C1CC[CH]CC1Br + [Br]", "bond_dissociation_enthalpy_ev": 3.080}
{"bond": "C-H", "radicals_formed": "O=C1CCC(Br)C[C]1Br + [H]", "bond_dissociation_enthalpy_ev": 3.885}
{"bond": "C-H", "radicals_formed": "O=C1[CH]CC(Br)CC1Br + [H]", "bond_dissociation_enthalpy_ev": 4.007}
{"bond": "C-H", "radicals_formed": "O=C1CCC(Br)[CH]C1Br + [H]", "bond_dissociation_enthalpy_ev": 4.128}
{"bond": "C-H", "radicals_formed": "O=C1CC[C](Br)CC1Br + [H]", "bond_dissociation_enthalpy_ev": 4.261}
{"bond": "C-H", "radicals_formed": "O=C1C[CH]C(Br)CC1Br + [H]", "bond_dissociation_enthalpy_ev": 4.262}

### OCC1CCC(Br)C1

{"bond": "C-Br", "radicals_formed": "OCC1C[CH]CC1 + [Br]", "bond_dissociation_enthalpy_ev": 3.036}
{"bond": "C-C", "radicals_formed": "[CH2]O + BrC1C[CH]CC1", "bond_dissociation_enthalpy_ev": 3.650}
{"bond": "C-H", "radicals_formed": "OCC1[CH]C(Br)CC1 + [H]", "bond_dissociation_enthalpy_ev": 4.050}
{"bond": "C-H", "radicals_formed": "OCC1C[CH]C(Br)C1 + [H]", "bond_dissociation_enthalpy_ev": 4.079}
{"bond": "C-H", "radicals_formed": "O[CH]C1CCC(Br)C1 + [H]", "bond_dissociation_enthalpy_ev": 4.093}
{"bond": "C-O", "radicals_formed": "[OH] + [CH2]C1CCC(Br)C1", "bond_dissociation_enthalpy_ev": 4.128}
{"bond": "C-H", "radicals_formed": "OC[C]1CCC(Br)C1 + [H]", "bond_dissociation_enthalpy_ev": 4.165}
{"bond": "C-H", "radicals_formed": "OCC1CC[C](Br)C1 + [H]", "bond_dissociation_enthalpy_ev": 4.206}
{"bond": "C-H", "radicals_formed": "OCC1[CH]CC(Br)C1 + [H]", "bond_dissociation_enthalpy_ev": 4.211}
{"bond": "O-H", "radicals_formed": "[O]CC1CCC(Br)C1 + [H]", "bond_dissociation_enthalpy_ev": 4.542}

### NC(=O)C1C(=O)NC1CC(=O)O

{"bond": "C-C", "radicals_formed": "NC(=O)C1[CH]NC1=O + [CH2]C(=O)O", "bond_dissociation_enthalpy_ev": 3.863}
{"bond": "C-C", "radicals_formed": "N[C]=O + O=C(O)CC1[CH]C(=O)N1", "bond_dissociation_enthalpy_ev": 3.946}
{"bond": "C-C", "radicals_formed": "[CH2]C1NC(=O)C1C(N)=O + O=[C]O", "bond_dissociation_enthalpy_ev": 4.073}
{"bond": "C-H", "radicals_formed": "NC(=O)[C]1C(=O)NC1CC(=O)O + [H]", "bond_dissociation_enthalpy_ev": 4.180}
{"bond": "C-H", "radicals_formed": "NC(=O)C1C(=O)NC1[CH]C(=O)O + [H]", "bond_dissociation_enthalpy_ev": 4.189}
{"bond": "C-H", "radicals_formed": "NC(=O)C1[C](CC(=O)O)NC1=O + [H]", "bond_dissociation_enthalpy_ev": 4.258}
{"bond": "C-N", "radicals_formed": "[NH2] + O=[C]C1C(=O)NC1CC(=O)O", "bond_dissociation_enthalpy_ev": 4.512}
{"bond": "C-O", "radicals_formed": "NC(=O)C1C(=O)NC1C[C]=O + [OH]", "bond_dissociation_enthalpy_ev": 4.791}
{"bond": "N-H", "radicals_formed": "NC(=O)C1C(=O)[N]C1CC(=O)O + [H]", "bond_dissociation_enthalpy_ev": 4.791}
{"bond": "O-H", "radicals_formed": "NC(=O)C1C(=O)NC1CC([O])=O + [H]", "bond_dissociation_enthalpy_ev": 4.822}
{"bond": "N-H", "radicals_formed": "[NH]C(=O)C1C(=O)NC1CC(=O)O + [H]", "bond_dissociation_enthalpy_ev": 5.028}

### OCCCC(=S)C(F)F

{"bond": "C-C", "radicals_formed": "[CH2]CO + [CH2]C(=S)C(F)F", "bond_dissociation_enthalpy_ev": 3.103}
{"bond": "C-H", "radicals_formed": "OCC[CH]C(=S)C(F)F + [H]", "bond_dissociation_enthalpy_ev": 3.467}
{"bond": "C-H", "radicals_formed": "OCCCC(=S)[C](F)F + [H]", "bond_dissociation_enthalpy_ev": 3.602}
{"bond": "C-C", "radicals_formed": "OCCC[C]=S + F[CH]F", "bond_dissociation_enthalpy_ev": 3.700}
{"bond": "C-C", "radicals_formed": "[CH2]O + [CH2]CC(=S)C(F)F", "bond_dissociation_enthalpy_ev": 3.806}
{"bond": "C-C", "radicals_formed": "[CH2]CCO + FC(F)[C]=S", "bond_dissociation_enthalpy_ev": 3.846}
{"bond": "C-O", "radicals_formed": "[OH] + [CH2]CCC(=S)C(F)F", "bond_dissociation_enthalpy_ev": 4.123}
{"bond": "C-H", "radicals_formed": "O[CH]CCC(=S)C(F)F + [H]", "bond_dissociation_enthalpy_ev": 4.130}
{"bond": "C-F", "radicals_formed": "OCCCC(=S)[CH]F + [F]", "bond_dissociation_enthalpy_ev": 4.158}
{"bond": "C-H", "radicals_formed": "OC[CH]CC(=S)C(F)F + [H]", "bond_dissociation_enthalpy_ev": 4.273}
{"bond": "O-H", "radicals_formed": "[O]CCCC(=S)C(F)F + [H]", "bond_dissociation_enthalpy_ev": 4.593}

### O=S(=O)(O)Oc1ccc(CO)cc1

{"bond": "O-S", "radicals_formed": "O=[S](=O)O + [O]c1ccc(CO)cc1", "bond_dissociation_enthalpy_ev": 2.630}
{"bond": "C-O", "radicals_formed": "[CH2]c1ccc(OS(=O)(=O)O)cc1 + [OH]", "bond_dissociation_enthalpy_ev": 3.530}
{"bond": "C-H", "radicals_formed": "O=S(=O)(O)Oc1ccc([CH]O)cc1 + [H]", "bond_dissociation_enthalpy_ev": 3.637}
{"bond": "O-S", "radicals_formed": "O=[S](=O)Oc1ccc(CO)cc1 + [OH]", "bond_dissociation_enthalpy_ev": 4.004}
{"bond": "C-C", "radicals_formed": "O=S(=O)(O)Oc1cc[c]cc1 + [CH2]O", "bond_dissociation_enthalpy_ev": 4.327}
{"bond": "C-O", "radicals_formed": "[O]S(=O)(=O)O + OCc1cc[c]cc1", "bond_dissociation_enthalpy_ev": 4.416}
{"bond": "O-H", "radicals_formed": "[O]Cc1ccc(OS(=O)(=O)O)cc1 + [H]", "bond_dissociation_enthalpy_ev": 4.560}
{"bond": "O-H", "radicals_formed": "[O]S(=O)(=O)Oc1ccc(CO)cc1 + [H]", "bond_dissociation_enthalpy_ev": 4.727}
{"bond": "C-H", "radicals_formed": "O=S(=O)(O)Oc1c[c]c(CO)cc1 + [H]", "bond_dissociation_enthalpy_ev": 4.917}
{"bond": "C-H", "radicals_formed": "O=S(=O)(O)Oc1[c]cc(CO)cc1 + [H]", "bond_dissociation_enthalpy_ev": 4.994}